Acidities (calculated, gas phase, 298.15 K, ±0.6 kcal/mol):

**CS(=O)(=O)OCC(=O)NCC(F)(F)F**

| ion formed | atom | deprotonation enthalpy (kcal/mol) |
| --- | --- | --- |
| CS(=O)(=O)OCC(=O)[N-]CC(F)(F)F | N | 333.3 |
| [CH2-]S(=O)(=O)OCC(=O)NCC(F)(F)F | C | 347.4 |
| CS(=O)(=O)O[CH-]C(=O)NCC(F)(F)F | C | 352.3 |

**O=C(NOc1ccccc1)Nc1ccc(F)cc1**

| ion formed | atom | deprotonation enthalpy (kcal/mol) |
| --- | --- | --- |
| O=C([N-]Oc1ccccc1)Nc1ccc(F)cc1 | N | 337.3 |
| O=C([N-]c1ccc(F)cc1)NOc1ccccc1 | N | 339.2 |

**O=Cc1cccc(C(=O)OCCO)c1**

| ion formed | atom | deprotonation enthalpy (kcal/mol) |
| --- | --- | --- |
| O=Cc1cccc(C(=O)OCC[O-])c1 | O | 365.7 |